A relaxed molecule, calculated positions (Å). Atoms in no particular order

atom x y z
N1 -0.344 1.721 0.393
H2 1.997 1.060 -2.318
N3 -1.606 -2.538 1.307
C4 -0.400 2.519 1.606
H5 1.469 0.603 2.134
H6 0.585 -2.577 -0.605
H7 2.089 -1.757 -1.053
H8 0.300 -1.163 3.386
H9 -0.100 3.535 1.360
C10 0.861 -0.105 1.571
H11 -0.855 0.070 2.890
C12 -1.664 -0.507 -1.786
C13 1.037 -1.883 -1.314
H14 0.215 2.162 2.436
C15 -0.991 -1.730 1.859
H16 -2.134 -1.222 -1.110
C17 0.941 0.917 -2.553
H18 1.523 -0.900 1.230
C19 0.213 0.566 0.369
H20 -1.762 -0.885 -2.805
H21 1.001 -2.350 -2.300
C22 -0.184 -0.706 2.523
H23 0.451 1.889 -2.519
H24 -2.203 0.439 -1.719
H25 0.874 0.531 -3.572
H26 -1.439 2.565 1.936
Si27 0.127 -0.252 -1.349

Bonds of each atom but hydrogen, with their lengths:
N1: C4 1.453, C19 1.283
N3: C15 1.156
C4: N1 1.453, H9 1.088, H14 1.093, H26 1.091
C10: H5 1.090, H18 1.089, C19 1.521, C22 1.536
C12: H16 1.090, H20 1.091, H24 1.091, Si27 1.861
C13: H6 1.090, H7 1.091, H21 1.092, Si27 1.868
C15: N3 1.156, C22 1.463
C17: H2 1.091, H23 1.089, H25 1.092, Si27 1.865
C19: N1 1.283, C10 1.521, Si27 1.905
C22: H8 1.090, C10 1.536, H11 1.090, C15 1.463
Si27: C12 1.861, C13 1.868, C17 1.865, C19 1.905

Double bond: N1=C19
Triple bond: N3#C15

SMILES: C/N=C(\CCC#N)[Si](C)(C)C

Atoms in the order of the SMILES: C4, N1, C19, C10, C22, C15, N3, Si27, C13, C17, C12